Proton affinities, computed (gas phase, 298.15 K, from a machine-learned potential, ±0.02 eV):

COC(=O)c1ccc(NC(C)=O)s1:

ion formed: atom; proton affinity (eV)
COC(=[OH+])c1ccc(NC(C)=O)s1: O; 9.206
COC(=O)c1ccc(NC(C)=[OH+])s1: O; 8.993

COc1ncnc(O)n1:

COc1nc(O)nc[nH+]1: N; 9.302
COc1nc[nH+]c(O)n1: N; 9.255
COc1ncnc(O)[nH+]1: N; 9.209
C[OH+]c1ncnc(O)n1: O; 7.708
COc1ncnc([OH2+])n1: O; 7.385